# Calculated conformers of CC(C)(C)CNC(=O)NCO (gas phase, atoms numbered as in the SMILES, hydrogens last, machine-learned potential, ±0.004 eV)

| conformer | shape | ΔE (eV) |
| --- | --- | --- |
| 1 | C1-C2-C5-N6 62°; C2-C5-N6-C7 98°; C5-N6-C7-O8 3°; N6-C7-N9-C10 -172°; C7-N9-C10-O11 62°; hydrogen bond O11-H···O8 2.24 Å | 0.000 |
| 2 | C1-C2-C5-N6 -60°; C2-C5-N6-C7 104°; C5-N6-C7-O8 -2°; N6-C7-N9-C10 171°; C7-N9-C10-O11 -62°; hydrogen bond O11-H···O8 2.26 Å | 0.004 |
| 3 | C1-C2-C5-N6 -58°; C2-C5-N6-C7 -109°; C5-N6-C7-O8 -166°; N6-C7-N9-C10 172°; C7-N9-C10-O11 -62°; hydrogen bond O11-H···O8 2.23 Å | 0.047 |
| 4 | C1-C2-C5-N6 61°; C2-C5-N6-C7 106°; C5-N6-C7-O8 -2°; N6-C7-N9-C10 25°; C7-N9-C10-O11 -77°; hydrogen bond N6-H···O11 2.16 Å | 0.075 |